# Conformers of C1C[C@H]2C[C@H]3SCC[C@@H]3[C@H]2C1 (computed, gas phase, atoms numbered as in the SMILES, hydrogens last, from a machine-learned potential, ±0.4 kJ/mol)

conformer: shape | relative energy (kJ/mol)
- 1: differs in other angles | 0.0
- 2: differs in other angles | 4.3